Geometry (computed, gas phase, Å, at the energy minimum)

47
C16H27N3O
C -0.87 -1.87 -0.89
H 3.26 3.01 -0.94
H -0.04 0.61 0.14
H -1.44 2.05 -1.33
H -2.32 -1.49 -2.42
H 1.33 1.35 -2.48
H 0.95 2.46 -1.17
H -1.20 0.91 -2.65
H -1.21 -4.30 0.87
C 2.07 2.14 1.62
H -2.26 -3.31 1.86
H -3.37 0.48 -1.48
C -3.38 -2.14 -0.64
C -2.25 -1.34 -1.33
H 4.43 1.90 -0.83
C -0.90 -2.18 0.60
H 0.39 -0.99 -2.40
H 1.15 5.22 1.73
N 2.43 0.49 2.87
O 1.76 3.37 1.19
H -4.24 -2.21 -1.31
N 3.53 2.08 -1.25
C 2.67 0.03 1.62
H -2.50 0.30 0.03
C -2.42 0.15 -1.05
C -1.27 0.99 -1.56
C 1.39 4.28 2.23
C -1.81 -3.39 0.86
H 1.20 -1.31 -0.88
H 2.97 -0.98 1.44
H -3.71 -1.58 0.24
C 2.45 1.08 0.76
H 0.11 -2.37 0.97
H 0.52 3.91 2.77
H -3.75 -4.09 0.21
H 2.89 0.13 -1.07
N 2.06 1.79 2.90
H 2.21 4.42 2.93
C -2.91 -3.52 -0.19
C 0.27 -0.94 -1.32
C 1.20 1.42 -1.39
C 0.05 0.53 -0.95
H -1.27 -1.31 1.15
C 2.55 1.11 -0.74
H 2.50 -0.01 3.74
H -2.55 -4.08 -1.06
H -0.69 -2.82 -1.40

Structure: COc1n[nH]cc1[C@H](N)C[C@H]1CC[C@@H]2CCCC[C@@H]2C1